Proton affinities (computed, gas phase, 298.15 K, from a machine-learned potential, ±2 kJ/mol):

CP(C)CC(=NO)P(C)C

ion formed,atom,proton affinity (kJ/mol)
CP(C)C(C[PH+](C)C)=NO,P,974
CP(C)CC(=NO)[PH+](C)C,P,961
CP(C)CC(=[NH+]O)P(C)C,N,918

CS(=O)(=O)CC(=NO)C1CC1

ion formed,atom,proton affinity (kJ/mol)
CS(=O)(=O)CC(=[NH+]O)C1CC1,N,891

CS(=O)CC(=NO)S(C)(=O)=O

ion formed,atom,proton affinity (kJ/mol)
CS(=[OH+])CC(=NO)S(C)(=O)=O,O,900
CS(=O)CC(=[NH+]O)S(C)(=O)=O,N,863

CS(=O)CC(CC#N)=NO

ion formed,atom,proton affinity (kJ/mol)
CS(=[OH+])CC(CC#N)=NO,O,885
CS(=O)CC(CC#N)=[NH+]O,N,860
CS(=O)CC(CC#[NH+])=NO,N,832